## Conformers, calculated (gas phase, atoms numbered as in the SMILES, hydrogens last, from a machine-learned potential, ±0.1 kcal/mol)

### C=C[C@@H](N/C=C/C(C)=O)c1ccncc1

| conformer | shape | relative energy (kcal/mol) |
| --- | --- | --- |
| 1 | C1-C2-C3-N4 -119°; C2-C3-N4-C5 -163°; C3-N4-C5-C6 -3°; C5-C6-C7-C8 179°; C2-C3-C10-C11 81° | 0.00 |
| 2 | C1-C2-C3-N4 117°; C2-C3-N4-C5 -164°; C3-N4-C5-C6 -12°; C5-C6-C7-C8 -178°; C2-C3-C10-C11 77° | 0.01 |
| 3 | C1-C2-C3-N4 17°; C2-C3-N4-C5 -165°; C3-N4-C5-C6 2°; C5-C6-C7-C8 177°; C2-C3-C10-C11 76° | 1.00 |
| 4 | C1-C2-C3-N4 -17°; C2-C3-N4-C5 -168°; C3-N4-C5-C6 -13°; C5-C6-C7-C8 -180°; C2-C3-C10-C11 87° | 1.09 |
| 5 | C1-C2-C3-N4 -5°; C2-C3-N4-C5 -83°; C3-N4-C5-C6 13°; C5-C6-C7-C8 -2°; C2-C3-C10-C11 -48° | 1.37 |

### C=C[C@@H](N/C=C\C(C)=O)c1ccncc1

| conformer | shape | relative energy (kcal/mol) |
| --- | --- | --- |
| 1 | C1-C2-C3-N4 6°; C2-C3-N4-C5 -152°; C3-N4-C5-C6 -167°; C5-C6-C7-C8 179°; C2-C3-C10-C11 74°; hydrogen bond N4-H···O9 1.87 Å | 0.00 |
| 2 | C1-C2-C3-N4 123°; C2-C3-N4-C5 -44°; C3-N4-C5-C6 -170°; C5-C6-C7-C8 178°; C2-C3-C10-C11 -89°; hydrogen bond N4-H···O9 1.87 Å | 0.34 |
| 3 | C1-C2-C3-N4 -123°; C2-C3-N4-C5 42°; C3-N4-C5-C6 168°; C5-C6-C7-C8 -177°; C2-C3-C10-C11 76°; hydrogen bond N4-H···O9 1.87 Å | 0.35 |
| 4 | C1-C2-C3-N4 -1°; C2-C3-N4-C5 -88°; C3-N4-C5-C6 168°; C5-C6-C7-C8 -177°; C2-C3-C10-C11 132°; hydrogen bond N4-H···O9 1.87 Å | 0.36 |
| 5 | C1-C2-C3-N4 120°; C2-C3-N4-C5 175°; C3-N4-C5-C6 171°; C5-C6-C7-C8 -177°; C2-C3-C10-C11 97°; hydrogen bond N4-H···O9 1.90 Å | 0.54 |